# Calculated dissociation curves of pyridine, c1ccncc1 and 2-pyridone, O=c1cccc[nH]1, N···H (isolated molecules, molecules kept rigid in the shapes that they have in contact, zero with the same shapes far apart, from a machine-learned potential, ±0.1 kcal/mol)

| distance (Å) | interaction energy (kcal/mol) |
| --- | --- |
| 1.51 | -4.3 |
| 1.71 | -10.2 |
| 1.91 | -11.5 |
| 2.11 | -10.9 |
| 2.31 | -9.4 |
| 2.61 | -7.1 |
| 2.91 | -5.2 |
| 3.41 | -3.1 |
| 3.91 | -1.9 |
| 4.91 | -0.8 |
| 5.91 | -0.4 |
| 7.91 | -0.1 |